Conformers, computed (gas phase, atoms numbered as in the SMILES, hydrogens last, ±0.4 kJ/mol)

CSc1cc(F)nc(Cl)c1

conformer	shape	relative energy (kJ/mol)
1	C1-S2-C3-C4 1°	0.0
2	C1-S2-C3-C4 -179°	0.3

C=C(C)/C=C(/c1ccccc1)C1CC1

conformer	shape	relative energy (kJ/mol)
1	C1-C2-C4-C5 40°; C4-C5-C6-C7 59°; C4-C5-C12-C13 174°	0.0
2	C1-C2-C4-C5 -36°; C4-C5-C6-C7 33°; C4-C5-C12-C13 -127°	1.1
3	C1-C2-C4-C5 -178°; C4-C5-C6-C7 138°; C4-C5-C12-C13 77°	1.2

C=C(C)/C=C(\c1ccccc1)C1CC1

conformer	shape	relative energy (kJ/mol)
1	C1-C2-C4-C5 178°; C4-C5-C6-C7 93°; C4-C5-C12-C13 -145°	0.0
2	C1-C2-C4-C5 -44°; C4-C5-C6-C7 -51°; C4-C5-C12-C13 -86°	8.2
3	C1-C2-C4-C5 -178°; C4-C5-C6-C7 -98°; C4-C5-C12-C13 -35°	10.1
4	C1-C2-C4-C5 45°; C4-C5-C6-C7 -124°; C4-C5-C12-C13 -100°	11.2

Fc1cnc(C2CC2)cn1

conformer	shape	relative energy (kJ/mol)
1	N4-C5-C6-C7 -35°	0.0
2	N4-C5-C6-C7 144°	8.3

CS/C=C\C=N/c1ccc(C(F)(F)F)cc1

conformer	shape	relative energy (kJ/mol)
1	C1-S2-C3-C4 -164°; C3-C4-C5-N6 -175°; C5-N6-C7-C8 70°; C9-C10-C11-F12 -150°	0.0
2	C1-S2-C3-C4 -163°; C3-C4-C5-N6 -173°; C5-N6-C7-C8 -117°; C9-C10-C11-F12 -69°	0.1
3	C1-S2-C3-C4 -178°; C3-C4-C5-N6 -179°; C5-N6-C7-C8 105°; C9-C10-C11-F12 164°	0.6
4	C1-S2-C3-C4 -180°; C3-C4-C5-N6 180°; C5-N6-C7-C8 -92°; C9-C10-C11-F12 -151°	0.6
5	C1-S2-C3-C4 -179°; C3-C4-C5-N6 180°; C5-N6-C7-C8 -92°; C9-C10-C11-F12 31°	0.6

CC(=O)CC(O)(O)S(C)(=O)=O

conformer	shape	relative energy (kJ/mol)
1	C1-C2-C4-C5 147°; C2-C4-C5-O6 -179°; C4-C5-O6-H17 151°; C4-C5-O7-H18 -37°; C4-C5-S8-C9 105°; hydrogen bond O6-H···O10 2.04 Å; hydrogen bond O7-H···O3 1.89 Å	0.0
2	C1-C2-C4-C5 139°; C2-C4-C5-O6 60°; C4-C5-O6-H17 -45°; C4-C5-O7-H18 -168°; C4-C5-S8-C9 -89°; hydrogen bond O6-H···O3 1.87 Å; hydrogen bond O7-H···O10 2.22 Å	4.2
3	C1-C2-C4-C5 131°; C2-C4-C5-O6 62°; C4-C5-O6-H17 -43°; C4-C5-O7-H18 -168°; C4-C5-S8-C9 -89°; hydrogen bond O6-H···O3 1.88 Å; hydrogen bond O7-H···O11 2.21 Å	4.3
4	C1-C2-C4-C5 133°; C2-C4-C5-O6 170°; C4-C5-O6-H17 -110°; C4-C5-O7-H18 -23°; C4-C5-S8-C9 175°; hydrogen bond O7-H···O3 1.77 Å	6.9